**Bond lengths and angles of CC(=O)C[C@@H]1CC[C@H](c2cccs2)CC1, computed (isolated molecules, atoms numbered as in the SMILES, hydrogens last)**

bond: length (Å)
C1-C2: 1.508
C2=O3: 1.212
C2-C4: 1.515
C4-C5: 1.520
C5-C6: 1.527
C6-C7: 1.525
C7-C8: 1.536
C8-C9: 1.505
C9:C10: 1.370
C10:C11: 1.422
C11:C12: 1.363
C12:S13: 1.712
C8-C14: 1.536
C14-C15: 1.524
C15-C5: 1.527
S13:C9: 1.728

angle: value (degrees)
C1-C2-O3: 121.7
C1-C2-C4: 116.1
O3-C2-C4: 122.2
C2-C4-C5: 114.7
C4-C5-C6: 110.8
C4-C5-C15: 111.5
C6-C5-C15: 110.0
C5-C6-C7: 111.7
C6-C7-C8: 113.5
C7-C8-C9: 114.0
C7-C8-C14: 110.1
C9-C8-C14: 113.9
C8-C9-C10: 125.2
C8-C9-S13: 125.2